## Geometry (calculated, isolated molecules, Å, at the energy minimum)

24
C7H15NO
C -1.517 -0.612 -1.227
H 1.446 0.700 1.805
H 2.995 -0.124 2.039
H -2.880 0.061 0.287
C 0.619 -0.753 -0.341
C 2.778 -1.930 -0.021
H 2.690 0.779 0.555
C 2.231 0.133 1.306
C -2.428 0.440 -0.637
O -1.662 1.592 -0.369
H 3.561 -2.178 0.694
H -1.780 3.441 0.434
H -2.130 -1.450 -1.561
H 2.394 -2.857 -0.445
C 1.669 -1.130 0.657
C -2.432 2.590 0.255
H 0.956 -0.145 -1.193
H -3.232 0.678 -1.344
H -3.266 2.904 -0.381
H -2.834 2.238 1.210
H 1.183 -1.745 1.415
H -0.999 -0.188 -2.095
N -0.595 -1.093 -0.215
H 3.234 -1.351 -0.826

Structure: COCC/N=C/C(C)C

19
C7H7N3O2
C 0.794 -0.183 -1.311
H -0.362 -1.916 -1.735
H -1.322 -0.443 -1.495
O -0.657 -1.444 0.190
C -0.442 -0.993 -1.168
C -1.948 0.377 2.823
H 2.435 -1.663 -1.704
H -1.215 -1.685 2.956
N 2.982 0.344 -1.623
C -1.412 -0.787 2.402
C 2.103 -0.648 -1.562
H -2.308 0.718 3.777
C 0.934 1.187 -1.217
N -1.527 0.668 0.656
H 2.694 2.342 -1.405
H 0.211 1.956 -1.014
O -2.032 1.263 1.818
C -1.171 -0.539 1.021
N 2.242 1.448 -1.409

Structure: c1cc(OCc2cn[nH]c2)no1